**Proton affinities (computed, isolated molecules, 298.15 K, machine-learned potential, ±0.5 kcal/mol)**

**CP(C)CN=C[Si](C)(C)C**

| ion formed | atom | proton affinity (kcal/mol) |
| --- | --- | --- |
| CP(C)C[NH+]=C[Si](C)(C)C | N | 231.7 |
| C[PH+](C)CN=C[Si](C)(C)C | P | 230.9 |

**CN(C)c1cc(CN)on1**

| ion formed | atom | proton affinity (kcal/mol) |
| --- | --- | --- |
| CN(C)c1cc(CN)o[nH+]1 | N | 225.8 |
| C[NH+](C)c1cc(CN)on1 | N | 217.5 |
| CN(C)c1cc(C[NH3+])on1 | N | 216.4 |

**FC(F)c1cc[nH]n1**

| ion formed | atom | proton affinity (kcal/mol) |
| --- | --- | --- |
| FC(F)c1cc[nH][nH+]1 | N | 206.0 |

**COC(=O)c1cccc(S(=O)(=O)NCC=O)c1**

| ion formed | atom | proton affinity (kcal/mol) |
| --- | --- | --- |
| COC(=[OH+])c1cccc(S(=O)(=O)NCC=O)c1 | O | 204.4 |
| COC(=O)c1cccc(S(=O)(=[OH+])NCC=O)c1 | O | 202.2 |
| C[OH+]C(=O)c1cccc(S(=O)(=O)NCC=O)c1 | O | 189.2 |

**CC(=O)NC1CN1c1ccc(F)cc1**

| ion formed | atom | proton affinity (kcal/mol) |
| --- | --- | --- |
| CC(=O)NC1C[NH+]1c1ccc(F)cc1 | N | 224.8 |
| CC(=[OH+])NC1CN1c1ccc(F)cc1 | O | 220.5 |